Conformers, calculated (isolated molecules, atoms numbered as in the SMILES, hydrogens last, ±0.4 kJ/mol)

O=C(O[C@@H]1CCC[C@H]1[N+](=O)[O-])c1cccc(S(=O)(=O)C/C=N\O)c1

{"conformer": "1", "shape": "O1-C2-O3-C4 -1°; C2-O3-C4-C5 -171°; C7-C8-N9-O10 77°; O1-C2-C12-C13 0°; C15-C16-S17-O18 -25°", "relative_energy_kj_per_mol": 0.0}
{"conformer": "2", "shape": "O1-C2-O3-C4 -3°; C2-O3-C4-C5 -171°; C7-C8-N9-O10 -104°; O1-C2-C12-C13 1°; C15-C16-S17-O18 22°", "relative_energy_kj_per_mol": 1.1}
{"conformer": "3", "shape": "O1-C2-O3-C4 -1°; C2-O3-C4-C5 -84°; C7-C8-N9-O10 65°; O1-C2-C12-C13 -3°; C15-C16-S17-O18 156°", "relative_energy_kj_per_mol": 2.4}
{"conformer": "4", "shape": "O1-C2-O3-C4 -2°; C2-O3-C4-C5 -167°; C7-C8-N9-O10 91°; O1-C2-C12-C13 -1°; C15-C16-S17-O18 -22°", "relative_energy_kj_per_mol": 2.7}
{"conformer": "5", "shape": "O1-C2-O3-C4 1°; C2-O3-C4-C5 -79°; C7-C8-N9-O10 61°; O1-C2-C12-C13 2°; C15-C16-S17-O18 159°", "relative_energy_kj_per_mol": 3.5}

CNc1ccnnc1Cl

{"conformer": "1", "shape": "C1-N2-C3-C4 0°", "relative_energy_kj_per_mol": 0.0}
{"conformer": "2", "shape": "C1-N2-C3-C4 142°", "relative_energy_kj_per_mol": 28.2}

C=C(CO/C=C/Br)CC(=O)O

{"conformer": "1", "shape": "C1-C2-C3-O4 129°; C2-C3-O4-C5 179°; C3-O4-C5-C6 0°; C1-C2-C8-C9 116°; C2-C8-C9-O10 -1°", "relative_energy_kj_per_mol": 0.0}
{"conformer": "2", "shape": "C1-C2-C3-O4 -143°; C2-C3-O4-C5 71°; C3-O4-C5-C6 -1°; C1-C2-C8-C9 -118°; C2-C8-C9-O10 3°", "relative_energy_kj_per_mol": 0.5}
{"conformer": "3", "shape": "C1-C2-C3-O4 6°; C2-C3-O4-C5 -177°; C3-O4-C5-C6 0°; C1-C2-C8-C9 115°; C2-C8-C9-O10 10°", "relative_energy_kj_per_mol": 4.3}
{"conformer": "4", "shape": "C1-C2-C3-O4 -126°; C2-C3-O4-C5 67°; C3-O4-C5-C6 -163°; C1-C2-C8-C9 -114°; C2-C8-C9-O10 -1°", "relative_energy_kj_per_mol": 4.7}